# Conformers (computed, gas phase, atoms numbered as in the SMILES, hydrogens last, ±0.1 kcal/mol)

## N#Cc1cccc(S(=O)(=O)[C@H]2C[C@H]3OCC[C@@H]3S2)c1

{"conformer": "1", "shape": "C6-C7-S8-O9 -18°; C7-S8-C11-C12 -64°", "delta_e_kcal_per_mol": 0.00}
{"conformer": "2", "shape": "C6-C7-S8-O9 158°; C7-S8-C11-C12 -179°", "delta_e_kcal_per_mol": 0.02}
{"conformer": "3", "shape": "C6-C7-S8-O9 -19°; C7-S8-C11-C12 -179°", "delta_e_kcal_per_mol": 0.09}
{"conformer": "4", "shape": "C6-C7-S8-O9 161°; C7-S8-C11-C12 -65°", "delta_e_kcal_per_mol": 0.20}

## N#Cc1cccc(S(=O)(=O)[C@H]2C[C@@H]3OCC[C@@H]3S2)c1

{"conformer": "1", "shape": "C6-C7-S8-O9 -21°; C7-S8-C11-C12 -178°", "delta_e_kcal_per_mol": 0.00}
{"conformer": "2", "shape": "C6-C7-S8-O9 159°; C7-S8-C11-C12 -176°", "delta_e_kcal_per_mol": 0.75}
{"conformer": "3", "shape": "C6-C7-S8-O9 159°; C7-S8-C11-C12 -171°", "delta_e_kcal_per_mol": 0.90}
{"conformer": "4", "shape": "C6-C7-S8-O9 26°; C7-S8-C11-C12 -58°", "delta_e_kcal_per_mol": 0.98}
{"conformer": "5", "shape": "C6-C7-S8-O9 -17°; C7-S8-C11-C12 -57°", "delta_e_kcal_per_mol": 1.01}

## CC(=O)/C=C/C(=O)OCCC(=O)O

{"conformer": "1", "shape": "C1-C2-C4-C5 2°; C4-C5-C6-O7 1°; C5-C6-O8-C9 179°; C6-O8-C9-C10 81°; O8-C9-C10-C11 68°", "delta_e_kcal_per_mol": 0.00}
{"conformer": "2", "shape": "C1-C2-C4-C5 1°; C4-C5-C6-O7 2°; C5-C6-O8-C9 -178°; C6-O8-C9-C10 179°; O8-C9-C10-C11 -69°", "delta_e_kcal_per_mol": 0.11}
{"conformer": "3", "shape": "C1-C2-C4-C5 -1°; C4-C5-C6-O7 -2°; C5-C6-O8-C9 -179°; C6-O8-C9-C10 -80°; O8-C9-C10-C11 -175°", "delta_e_kcal_per_mol": 0.11}
{"conformer": "4", "shape": "C1-C2-C4-C5 1°; C4-C5-C6-O7 -176°; C5-C6-O8-C9 -180°; C6-O8-C9-C10 81°; O8-C9-C10-C11 68°", "delta_e_kcal_per_mol": 0.32}
{"conformer": "5", "shape": "C1-C2-C4-C5 -1°; C4-C5-C6-O7 -1°; C5-C6-O8-C9 179°; C6-O8-C9-C10 177°; O8-C9-C10-C11 179°", "delta_e_kcal_per_mol": 0.68}